**Computed heats of reaction (gas phase, 298.15 K, from a machine-learned potential, ±0.5 kcal/mol)**

reaction: heat of reaction (kcal/mol)
O=[N+]([O-])CO + 3 [H][H] -> NCO + 2 O: -106.7
O=[N+]([O-])CO -> O=C[N+](=O)[O-] + [H][H]: 24.6
O=[N+]([O-])CO + ClCl -> O=[N+]([O-])C(O)Cl + Cl: -27.9
OCB(O)O + ClCl -> OB(O)C(O)Cl + Cl: -31.3
OCB(O)O -> O=CB(O)O + [H][H]: 23.3
OCC(F)(F)F + C -> CCO + FC(F)F: 7.1
OCC(F)(F)F + ClCl -> OC(Cl)C(F)(F)F + Cl: -28.4
OCC(F)(F)F + C -> CC(F)(F)F + CO: 1.9
OCC(F)(F)F -> O=CC(F)(F)F + [H][H]: 26.9